Enthalpies of homolysis (computed, gas phase, 298.15 K, from a machine-learned potential, ±0.5 kcal/mol)

Cc1nccc(C(=O)O)n1

bond	radicals formed	enthalpy of homolysis (kcal/mol)
C-H	Cc1nc[c]c(C(=O)O)n1 + [H]	117.3
O-H	Cc1nccc(C([O])=O)n1 + [H]	113.2
C-O	Cc1nccc([C]=O)n1 + [OH]	113.2
C-H	Cc1n[c]cc(C(=O)O)n1 + [H]	107.4
C-C	[CH3] + O=C(O)c1ccn[c]n1	104.3
C-C	Cc1n[c]ccn1 + O=[C]O	100.1
C-H	[CH2]c1nccc(C(=O)O)n1 + [H]	92.6

CC(=O)NC(C)=S

bond	radicals formed	enthalpy of homolysis (kcal/mol)
C-N	CC([NH])=O + C[C]=S	98.5
C-H	[CH2]C(=O)NC(C)=S + [H]	98.1
C-H	[CH2]C(=S)NC(C)=O + [H]	88.5
C-C	[CH3] + CC(=S)N[C]=O	88.2
N-H	CC(=O)[N]C(C)=S + [H]	88.1
C-C	CC(=O)N[C]=S + [CH3]	83.6
C-N	C[C]=O + CC([NH])=S	81.7